Geometry of C#CC[C@@](CS)(NN)c1cncc([C@@H](C)[C@H]2CCCO2)n1, C15H22N4OS (calculated, isolated molecules, Å, at the energy minimum)

Rotational constants (GHz): 0.456, 0.197, 0.190

43
C#CC[C@@](CS)(NN)c1cncc([C@@H](C)[C@H]2CCCO2)n1 C15H22N4OS
C 5.017 -1.145 1.169
C 4.043 -0.520 0.830
C 2.865 0.226 0.398
C 1.686 0.126 1.384
C 1.308 -1.352 1.547
S -0.015 -1.679 2.750
N 2.110 0.620 2.686
N 2.574 1.967 2.632
C 0.491 0.864 0.789
C -0.324 1.715 1.529
N -1.391 2.321 1.003
C -1.656 2.049 -0.270
C -0.873 1.171 -1.025
C -1.271 0.789 -2.424
C -0.078 0.489 -3.321
C -2.247 -0.397 -2.388
C -1.764 -1.624 -1.596
C -2.574 -1.555 -0.302
C -3.863 -0.922 -0.793
O -3.453 0.042 -1.757
N 0.203 0.593 -0.490
H 5.878 -1.688 1.469
H 3.125 1.279 0.295
H 2.530 -0.133 -0.573
H 0.942 -1.726 0.592
H 2.189 -1.923 1.832
H 0.774 -1.780 3.825
H 1.353 0.508 3.350
H 1.848 2.631 2.871
H 3.323 2.055 3.303
H -0.134 1.912 2.575
H -2.524 2.521 -0.710
H -1.839 1.622 -2.845
H 0.591 1.347 -3.375
H -0.417 0.255 -4.330
H 0.497 -0.353 -2.943
H -2.472 -0.669 -3.423
H -0.689 -1.601 -1.425
H -2.004 -2.536 -2.141
H -2.094 -0.901 0.427
H -2.726 -2.530 0.158
H -4.512 -1.670 -1.262
H -4.426 -0.399 -0.023